Computed forces (eV/Å, ±0.009) and positions (Å), distorted molecules. Atoms in the order of the SMILES, hydrogens last

## C[S@](=O)CC(=N)c1ccc(C(F)(F)F)cc1

Energy above the relaxed shape: 0.262 eV

{"atoms": ["C", "S", "O", "C", "C", "N", "C", "C", "C", "C", "C", "F", "F", "F", "C", "C", "H", "H", "H", "H", "H", "H", "H", "H", "H", "H"],
 "forces": [[-0.007, 0.012, 0.016], [-0.023, -0.031, -0.019], [0.021, 0.029, 0.021], [-0.002, -0.017, -0.016], [-0.027, -0.052, -0.006], [0.027, 0.062, 0.012], [0.006, 0.033, -0.012], [-0.019, -0.036, 0.025], [0.014, 0.051, 0.038], [0.366, 0.189, -0.167], [1.658, 0.57, -0.716], [0.658, -0.003, 0.205], [-3.124, -0.562, 1.19], [0.443, -0.248, -0.49], [-0.015, -0.009, -0.064], [-0.014, 0.022, 0.02], [0.004, -0.007, -0.011], [0.005, -0.003, -0.007], [-0.001, 0.001, 0.001], [0.007, 0.003, 0.0], [0.006, 0.016, 0.013], [-0.005, -0.019, 0.006], [-0.005, 0.011, -0.022], [0.013, -0.008, -0.01], [0.016, 0.0, 0.001], [-0.004, -0.004, -0.01]],
 "positions": [[2.158, -2.135, 0.021], [1.394, -3.185, 1.262], [0.745, -4.297, 0.529], [0.062, -2.037, 1.769], [-0.754, -1.577, 0.592], [-1.461, -2.383, -0.103], [-0.67, -0.156, 0.155], [-0.274, 0.871, 1.013], [-0.216, 2.186, 0.567], [-0.549, 2.48, -0.747], [-0.425, 3.889, -1.249], [-1.281, 4.144, -2.241], [0.93, 4.156, -1.772], [-0.65, 4.786, -0.283], [-0.947, 1.467, -1.615], [-1.011, 0.16, -1.164], [2.482, -1.201, 0.48], [1.445, -1.957, -0.78], [3.016, -2.686, -0.356], [-0.539, -2.635, 2.454], [0.546, -1.24, 2.328], [-1.383, -3.333, 0.256], [-0.031, 0.665, 2.046], [0.077, 2.976, 1.242], [-1.209, 1.703, -2.636], [-1.328, -0.639, -1.817]]}

## N[C@H]1C(=O)NC(=O)[C@H]1C(=O)O

Energy above the relaxed shape: 6.511 eV

{"atoms": ["N", "C", "C", "O", "N", "C", "O", "C", "C", "O", "O", "H", "H", "H", "H", "H", "H"],
 "forces": [[3.245, -5.36, 4.369], [-3.835, -6.017, -6.892], [-5.362, 5.193, -10.658], [10.481, -4.93, 12.342], [-3.789, 0.367, -0.297], [-4.078, 2.669, -8.611], [1.558, -1.734, 6.981], [4.793, 2.285, -1.054], [-3.414, 0.106, 5.156], [2.08, -0.416, -2.63], [3.016, 0.06, -1.056], [0.572, 2.615, -2.722], [-3.636, 1.519, -0.521], [-0.985, 4.686, 5.374], [0.822, -0.363, 0.023], [-0.21, -0.72, -0.228], [-1.258, 0.04, 0.424]],
 "positions": [[-0.585, -0.957, 1.224], [0.139, 0.315, 1.232], [1.457, -0.264, 1.106], [2.222, -0.524, 1.797], [2.004, -0.131, -0.343], [0.928, 0.207, -0.999], [0.667, 0.418, -2.504], [-0.337, 0.704, -0.21], [-1.703, 0.496, -0.851], [-2.619, 0.633, 0.026], [-1.923, 0.265, -2.091], [-0.392, -1.685, 2.129], [-1.519, -1.071, 1.365], [-0.071, 0.92, 1.927], [2.68, -0.697, -0.804], [-0.188, 1.82, -0.27], [-0.894, 0.272, -2.493]]}